**Bonds broken and formed, computed (isolated molecules, 298.15 K, bond dissociation enthalpies in kcal/mol, ±0.5 kcal/mol)**

CC(CN)N=O + chlorine, ClCl -> NCC(Cl)N=O + chloromethane, CCl: ΔH -17.9 kcal/mol
  broken: C-C in CC(CN)N=O 60.0, Cl-Cl in chlorine, ClCl 57.8
  formed: C-Cl in NCC(Cl)N=O 52.1, C-Cl in chloromethane, CCl 83.6